Bonds broken and formed (calculated, gas phase, 298.15 K, bond dissociation enthalpies in kJ/mol, ±2 kJ/mol)

O=Cc1cscc1S + S -> O=CS + Sc1ccsc1: ΔH 20 kJ/mol
  broken: C-C in O=Cc1cscc1S 433, S-H in S 380
  formed: C-S in O=CS 309, C-H in Sc1ccsc1 484

COCOC(=O)C(O)C#N + N -> COCOC(=O)C(N)C#N + O: ΔH -18 kJ/mol
  broken: C-O in COCOC(=O)C(O)C#N 345, N-H in N 449
  formed: C-N in COCOC(=O)C(N)C#N 316, O-H in O 496